# Bond strengths, computed (isolated molecules, 298.15 K, machine-learned potential, ±0.02 eV)

## CSc1ccc2cc(C(N)=O)oc2c1

bond: radicals formed, bond dissociation enthalpy (eV)
C-S: [CH3] (methyl radical) + NC(=O)c1cc2ccc([S])cc2o1, 2.887
C-S: C[S] + NC(=O)c1cc2cc[c]cc2o1, 3.763
C-C: CSc1ccc2c[c]oc2c1 + N[C]=O, 4.763
C-N: CSc1ccc2cc([C]=O)oc2c1 + [NH2] (amino radical), 4.369
C-H: [CH2]Sc1ccc2cc(C(N)=O)oc2c1 + [H] (hydrogen atom), 4.078
C-H: CSc1[c]cc2cc(C(N)=O)oc2c1 + [H] (hydrogen atom), 4.908
C-H: CSc1c[c]c2cc(C(N)=O)oc2c1 + [H] (hydrogen atom), 4.933
C-H: CSc1ccc2[c]c(C(N)=O)oc2c1 + [H] (hydrogen atom), 5.269
N-H: CSc1ccc2cc(C([NH])=O)oc2c1 + [H] (hydrogen atom), 4.906
C-H: CSc1[c]c2oc(C(N)=O)cc2cc1 + [H] (hydrogen atom), 4.974

## CSc1ccc2cc(C=O)oc2c1

C-S: [CH3] (methyl radical) + O=Cc1cc2ccc([S])cc2o1, 2.915
C-S: C[S] + O=Cc1cc2cc[c]cc2o1, 3.775
C-C: CSc1ccc2c[c]oc2c1 + [CH]=O (formyl radical), 4.589
C-H: [CH2]Sc1ccc2cc(C=O)oc2c1 + [H] (hydrogen atom), 4.088
C-H: CSc1[c]cc2cc(C=O)oc2c1 + [H] (hydrogen atom), 4.917
C-H: CSc1c[c]c2cc(C=O)oc2c1 + [H] (hydrogen atom), 4.935
C-H: CSc1ccc2[c]c(C=O)oc2c1 + [H] (hydrogen atom), 5.231
C-H: CSc1ccc2cc([C]=O)oc2c1 + [H] (hydrogen atom), 3.953
C-H: CSc1[c]c2oc(C=O)cc2cc1 + [H] (hydrogen atom), 4.985